Distorted molecules, calculated positions (Å) and forces (eV/Å, ±0.009). Atoms in the order of the SMILES, hydrogens last

NC(=O)[SiH2]OC[SiH3]

Energy above the relaxed shape: 0.511 eV

atom x y z Fx Fy Fz
N1 2.079 -1.441 -1.137 0.058 -0.016 -0.013
C2 0.898 -2.060 -1.372 -0.035 -0.039 -0.024
O3 0.799 -3.107 -1.999 0.022 0.010 0.004
Si4 -0.683 -1.269 -0.692 0.002 0.008 -0.007
O5 -0.207 0.097 0.087 -0.738 0.107 0.870
C6 -1.230 0.888 0.818 3.901 4.583 -6.205
Si7 -0.233 2.399 1.492 -0.492 -0.692 0.180
H8 2.932 -1.853 -1.479 -0.034 0.017 0.006
H9 2.107 -0.587 -0.611 -0.004 0.003 0.012
H10 -1.344 -2.207 0.233 -0.004 -0.020 -0.005
H11 -1.593 -0.955 -1.809 -0.003 -0.013 -0.003
H12 -1.716 0.400 1.492 -2.966 -3.323 4.026
H13 -1.897 1.313 -0.003 0.315 -0.624 1.233
H14 0.741 1.884 2.472 0.045 0.062 0.002
H15 -1.195 3.292 2.167 0.043 0.078 0.015
H16 0.476 3.138 0.432 -0.110 -0.142 -0.090

COc1ccc(C(=O)CCC(=O)[N+](=O)[O-])cc1

Energy above the relaxed shape: 0.397 eV

atom x y z Fx Fy Fz
C1 3.188 3.602 -2.201 0.745 0.870 0.114
O2 1.980 3.713 -1.461 0.979 -0.208 -0.524
C3 1.514 2.546 -1.012 -2.168 -0.635 1.578
C4 2.054 1.265 -1.205 0.097 0.406 0.374
C5 1.429 0.155 -0.621 1.264 -0.761 -1.554
C6 0.250 0.274 0.050 -0.928 -1.574 1.395
C7 -0.394 -0.969 0.625 1.230 -0.515 -1.329
O8 0.121 -2.063 0.389 -0.680 0.750 0.536
C9 -1.681 -0.864 1.401 0.144 0.406 -0.446
C10 -2.136 -2.226 1.855 0.612 -0.544 1.048
C11 -2.434 -3.103 0.692 -1.071 1.476 -2.780
O12 -2.831 -2.750 -0.409 0.843 -0.717 2.424
N13 -2.292 -4.581 0.905 -0.110 -0.775 1.425
O14 -2.240 -4.953 2.096 0.021 0.347 -1.140
O15 -2.317 -5.286 -0.072 0.119 -0.223 -0.118
C16 -0.292 1.512 0.271 -0.606 2.271 0.224
C17 0.307 2.669 -0.226 1.577 -2.192 -1.115
H18 3.453 4.621 -2.498 -0.095 -0.258 0.090
H19 3.079 3.002 -3.087 -0.318 -0.282 -0.398
H20 4.028 3.181 -1.624 -0.476 0.160 0.116
H21 2.985 1.135 -1.734 -0.047 -0.066 -0.091
H22 1.831 -0.864 -0.814 -0.265 0.945 0.328
H23 -1.495 -0.190 2.232 -0.172 -0.026 0.253
H24 -2.415 -0.371 0.748 0.074 -0.193 0.206
H25 -3.016 -2.146 2.502 0.012 -0.125 -0.226
H26 -1.358 -2.735 2.469 -0.532 0.455 -0.431
H27 -1.201 1.663 0.857 0.235 -0.279 -0.229
H28 -0.133 3.609 -0.117 -0.485 1.290 0.272

CO[C@@H]1CC[C@H](Cl)C1=O

Energy above the relaxed shape: 7.691 eV

atom x y z Fx Fy Fz
C1 -1.369 -0.285 1.991 -2.006 -3.031 1.397
O2 -1.167 -0.182 0.560 -13.850 -9.019 4.270
C3 -0.257 0.498 0.448 14.274 18.092 -3.000
C4 -0.122 1.230 -1.076 -10.773 -15.519 4.128
C5 0.266 -0.368 -1.859 7.596 8.968 2.012
C6 1.416 -0.591 -0.811 1.127 -0.699 -3.270
Cl7 2.028 -2.544 -0.925 -0.646 2.751 0.416
C8 1.018 -0.101 0.617 0.804 -3.038 -4.643
O9 1.584 -0.497 1.544 2.218 -0.547 4.212
H10 -1.481 0.574 2.581 0.515 2.274 -0.437
H11 -0.705 -0.910 2.590 0.829 -0.023 -1.064
H12 -2.312 -0.741 2.213 -0.801 -0.678 -0.800
H13 -0.094 1.603 1.174 -1.108 -2.491 -1.156
H14 -1.229 1.307 -1.252 1.108 0.631 -0.361
H15 0.380 1.905 -1.332 7.864 9.950 -3.206
H16 -0.440 -0.949 -1.794 -7.415 -5.840 0.978
H17 0.471 -0.106 -2.881 0.868 -0.377 -0.226
H18 2.258 0.079 -1.204 -0.605 -1.401 0.751

C#CC[C@@H](O)CC(=O)CO

Energy above the relaxed shape: 1.680 eV

atom x y z Fx Fy Fz
C1 -0.179 -2.006 -3.053 -5.629 0.452 10.282
C2 -0.823 -1.982 -1.887 5.232 -0.165 -8.914
C3 -1.461 -1.743 -0.636 0.612 -1.921 1.184
C4 -1.171 -0.387 -0.066 -2.693 1.616 -1.881
O5 -1.976 -0.307 1.065 -0.266 1.097 1.960
C6 0.235 -0.216 0.148 3.258 1.664 5.455
C7 0.594 1.203 0.831 -1.367 -0.599 -1.931
O8 -0.315 1.917 1.220 0.526 -0.113 0.243
C9 2.020 1.703 0.898 0.095 -1.737 1.920
O10 2.115 2.924 1.567 1.927 -0.848 -0.518
H11 0.307 -2.094 -3.924 1.380 -0.335 -2.594
H12 -2.504 -1.828 -0.856 -0.875 -0.220 0.557
H13 -1.094 -2.573 0.110 -1.004 1.538 -1.136
H14 -1.548 0.425 -0.809 0.707 -1.259 0.780
H15 -1.881 0.570 1.540 0.175 -1.441 -1.248
H16 0.632 -0.907 0.995 -0.865 0.578 -1.233
H17 0.895 -0.393 -0.628 0.919 -0.255 -1.961
H18 2.531 0.875 1.485 -0.206 0.909 -0.343
H19 2.515 1.681 -0.047 0.074 0.249 -0.917
H20 1.243 3.228 1.649 -2.000 0.789 0.296

CC(=O)NNC(=O)NCCO

Energy above the relaxed shape: 2.959 eV

atom x y z Fx Fy Fz
C1 3.184 -1.303 -0.728 -0.814 1.174 -1.826
C2 1.731 -0.903 -0.495 0.444 -2.199 1.685
O3 1.188 -1.387 0.543 0.268 2.227 -3.428
N4 1.137 -0.125 -1.539 2.818 1.318 0.787
N5 -0.008 0.472 -1.120 -0.394 3.861 0.231
C6 -0.048 1.451 -0.136 5.523 1.509 6.325
O7 1.132 1.972 0.399 -5.558 -2.171 -3.691
N8 -1.192 1.665 0.701 2.484 -3.387 -7.125
C9 -2.416 0.985 0.434 1.118 0.063 -1.172
C10 -2.477 -0.384 1.027 0.149 -1.005 -1.694
O11 -1.683 -1.363 0.299 -6.545 0.311 -1.425
H12 3.479 -1.094 -1.825 -0.036 -0.081 1.958
H13 3.344 -2.341 -0.504 -0.151 -0.348 0.090
H14 3.658 -0.701 0.041 0.777 0.132 -0.384
H15 1.782 0.612 -2.025 -1.289 -2.167 1.414
H16 -0.694 -0.173 -1.074 -3.062 -2.199 0.029
H17 -1.034 2.187 1.453 0.911 2.505 3.457
H18 -2.563 1.017 -0.650 -0.169 -0.422 0.079
H19 -3.078 1.673 0.816 -2.478 0.820 1.052
H20 -2.149 -0.314 2.024 0.377 -0.155 1.413
H21 -3.464 -0.773 0.979 -0.924 -0.180 0.146
H22 -0.868 -1.241 0.577 6.549 0.395 2.078

O=C(CF)/N=C\c1ccccc1

Energy above the relaxed shape: 0.528 eV

atom x y z Fx Fy Fz
O1 0.875 1.720 2.632 0.016 -0.033 -0.049
C2 1.446 1.164 1.721 -0.005 0.083 0.042
C3 2.117 1.992 0.637 0.009 -0.012 -0.004
F4 2.491 1.237 -0.450 -0.011 0.004 0.005
N5 1.685 -0.194 1.660 -0.163 -0.479 -0.203
C6 1.049 -1.056 0.977 1.518 -2.999 0.349
C7 -0.137 -0.870 0.127 0.066 -0.261 -0.062
C8 -0.383 -1.838 -0.849 -0.011 -0.012 -0.021
C9 -1.459 -1.708 -1.717 0.026 0.007 0.003
C10 -2.311 -0.616 -1.601 -0.038 -0.003 -0.016
C11 -2.089 0.338 -0.613 0.013 0.001 0.003
C12 -1.008 0.218 0.249 0.029 0.032 0.062
H13 3.002 2.463 1.062 -0.001 0.001 0.000
H14 1.414 2.758 0.315 -0.003 0.002 -0.001
H15 1.520 -2.273 1.010 -1.446 3.663 -0.126
H16 0.282 -2.688 -0.932 -0.001 0.014 0.023
H17 -1.632 -2.456 -2.477 -0.003 -0.002 -0.002
H18 -3.154 -0.516 -2.270 0.001 0.006 0.003
H19 -2.765 1.175 -0.508 0.004 -0.003 0.002
H20 -0.868 0.947 1.033 0.001 -0.008 -0.007